One bond to hydrogen stretched or pressed, calculated positions (Å) and forces (eV/Å, ±0.009). Atoms in the order of the SMILES, hydrogens last

molecule     bond    relaxed length (Å)  length (Å)  force on H, away from its neighbour (eV/Å)  energy above the relaxed shape (eV)
CCC/C=C/C=O  C1–H10  1.089               0.959       6.378                                       0.367
O=C/C=C\S    C2–H6   1.102               1.431       -3.973                                      0.909

# CCC/C=C/C=O

{"atoms": ["C", "C", "C", "C", "C", "C", "O", "H", "H", "H", "H", "H", "H", "H", "H", "H", "H"],
 "positions": [[0.905, 1.916, 1.817], [0.947, 0.895, 0.691], [-0.31, 0.026, 0.657], [-0.263, -0.988, -0.436], [-1.111, -1.055, -1.468], [-0.95, -2.087, -2.496], [-1.673, -2.209, -3.46], [0.825, 1.424, 2.786], [1.802, 2.532, 1.826], [0.148, 2.497, 1.722], [1.824, 0.252, 0.803], [1.054, 1.401, -0.271], [-1.194, 0.656, 0.537], [-0.408, -0.487, 1.617], [0.546, -1.714, -0.392], [-1.937, -0.364, -1.584], [-0.099, -2.775, -2.336]],
 "forces": [[4.769, -3.663, 0.644], [0.125, -0.07, -0.003], [-0.018, 0.016, -0.01], [-0.003, 0.006, -0.007], [0.012, -0.022, -0.001], [-0.012, 0.023, 0.005], [0.006, -0.006, 0.003], [0.095, -0.064, 0.004], [0.089, -0.069, 0.018], [-5.036, 3.858, -0.662], [-0.016, 0.0, -0.029], [-0.004, 0.0, 0.018], [0.0, -0.004, -0.004], [0.0, -0.007, 0.022], [-0.003, 0.002, 0.004], [-0.007, 0.004, 0.0], [0.003, -0.005, -0.005]]}

# O=C/C=C\S

{"atoms": ["O", "C", "C", "C", "S", "H", "H", "H", "H"],
 "positions": [[1.82, 0.021, -0.323], [0.913, -0.76, -0.575], [-0.485, -0.58, -0.214], [-0.999, 0.483, 0.443], [-0.193, 1.887, 1.033], [1.208, -1.968, -1.284], [-1.162, -1.372, -0.504], [-2.061, 0.5, 0.65], [1.028, 1.512, 0.609]],
 "forces": [[-0.728, -0.912, -0.361], [1.508, -2.104, -1.42], [-0.041, -0.41, -0.209], [0.139, 0.061, 0.005], [0.016, -0.004, -0.004], [-0.91, 3.327, 1.974], [0.046, 0.028, -0.001], [0.007, -0.026, -0.013], [-0.037, 0.04, 0.028]]}